**Computed isomers (isolated molecules, 298.15 K)**

C16H27BrN2OS3Si (±0.3 kcal/mol)

isomer: ΔH relative to the lowest isomer listed (kcal/mol)
C[Si](C)(C)c1cccc(CS[C@@H]2S[C@@H](O[C@H](S)Br)CC[C@H]2NN)c1: 2.3
C[Si](C)(C)c1cccc(CS[C@@H]2S[C@@H](O[C@H](S)Br)CC[C@@H]2NN)c1: 0.4
C[Si](C)(C)c1cccc(CS[C@@H]2S[C@@H](O[C@@H](S)Br)CC[C@H]2NN)c1: 0.2
C[Si](C)(C)c1cccc(CS[C@@H]2S[C@@H](O[C@@H](S)Br)CC[C@@H]2NN)c1: 0.0

C12H20 (±0.2 kcal/mol)

C1CC[C@@H]2CC[C@H]3C[C@@H]3[C@@H]2CC1: 29.2
C1CC[C@@H]2CC[C@@H]3C[C@H]3[C@@H]2CC1: 27.1
C1CC[C@@H]2CC[C@@H]3C[C@@H]3[C@H]2CC1: 0.0

C11H12N2O2 (±0.2 kcal/mol)

Nc1ccc(/C=N\C(=O)C[C@@H]2CO2)cc1: 2.3
Nc1ccc(/C=N/C(=O)C[C@@H]2CO2)cc1: 0.0

C8H9FN2O3 (±0.2 kcal/mol)

CCOC(/C=C(/F)c1ccno1)=N\O: 5.0
CCOC(/C=C(\F)c1ccno1)=N\O: 3.2
CCOC(/C=C(/F)c1ccno1)=N/O: 2.1
CCOC(/C=C(\F)c1ccno1)=N/O: 0.0

C10H13NOS (±0.6 kcal/mol)

CN(C)/C=C/C(=O)Cc1cccs1: 36.1
NC(=O)[C@@H]1CC[C@@H](c2cccs2)C1: 2.4
CSCC(=O)Nc1cccc(C)c1: 1.5
NC(=O)CSCCc1ccccc1: 0.0

C2H3NO (±0.2 kcal/mol)

[C-]#[N+]CO: 31.9
NC=C=O: 28.3
N=CC=O: 19.3
N#CCO: 12.9
CN=C=O: 0.0